Bonds broken and formed, computed (isolated molecules, 298.15 K, bond dissociation enthalpies in kJ/mol, ±2 kJ/mol)

C=C(O)CC(C)(C)C + C -> CC=C(O)CC(C)(C)C + [H][H]
Broken: C-H in C=C(O)CC(C)(C)C 473.9, C-H in C 438.0
Formed: C-C in CC=C(O)CC(C)(C)C 427.5, H-H in [H][H] 435.4
ΔH = 911.9 - 862.9 = 49.0 kJ/mol